Isomers, computed (isolated molecules, 298.15 K):

C10H10ClN5O (±0.03 eV)

isomer: ΔH relative to the lowest isomer listed (eV)
CN(C)c1nnccc1Oc1cncnc1Cl: 0.000
CN(c1cc[nH]n1)c1ncc(/C=N/O)cc1Cl: 0.243

C15H17NO (±0.03 eV)

CCOc1cc(CCc2ccccc2)ccn1: 0.000
Nc1ccc(CCCOc2ccccc2)cc1: 0.162
COc1ccc(CCCc2ccncc2)cc1: 0.491
CN(/C=C/Cc1ccccc1)Cc1ccco1: 1.595
C=C/C=C(\C(=O)c1ccc(N)cc1)C1CCC1: 1.611

C8H14NP (±0.009 eV)

CP(C)/N=C/C=C/C1CC1: 0.000
CP(C)/N=C\C=C\C1CC1: 0.148
CP(C)/N=C/C=C\C1CC1: 0.156
CP(C)/N=C\C=C/C1CC1: 0.166